# Computed conformers (isolated molecules, atoms numbered as in the SMILES, hydrogens last, from a machine-learned potential, ±0.004 eV)

## C=Cc1cccnc1S

| conformer | shape | relative energy (eV) |
| --- | --- | --- |
| 1 | C1-C2-C3-C4 31°; N7-C8-S9-H16 4° | 0.000 |
| 2 | C1-C2-C3-C4 -39°; N7-C8-S9-H16 163° | 0.073 |
| 3 | C1-C2-C3-C4 135°; N7-C8-S9-H16 171° | 0.146 |

## C/C(=C\[N+](=O)[O-])Cc1ccccc1

| conformer | shape | relative energy (eV) |
| --- | --- | --- |
| 1 | C2-C3-N4-O5 14°; C1-C2-C7-C8 64°; C2-C7-C8-C9 64° | 0.000 |
| 2 | C2-C3-N4-O5 168°; C1-C2-C7-C8 61°; C2-C7-C8-C9 60° | 0.000 |
| 3 | C2-C3-N4-O5 -6°; C1-C2-C7-C8 -62°; C2-C7-C8-C9 126° | 0.001 |
| 4 | C2-C3-N4-O5 -19°; C1-C2-C7-C8 178°; C2-C7-C8-C9 -87° | 0.004 |
| 5 | C2-C3-N4-O5 155°; C1-C2-C7-C8 173°; C2-C7-C8-C9 94° | 0.008 |

## C=C[C@@H](OC(=O)Cc1ccncc1)[N+](=O)[O-]

| conformer | shape | relative energy (eV) |
| --- | --- | --- |
| 1 | C1-C2-C3-O4 -3°; C2-C3-O4-C5 -171°; C3-O4-C5-O6 5°; O4-C5-C7-C8 24°; C5-C7-C8-C9 64° | 0.000 |
| 2 | C1-C2-C3-O4 1°; C2-C3-O4-C5 -169°; C3-O4-C5-O6 5°; O4-C5-C7-C8 179°; C5-C7-C8-C9 -77° | 0.007 |
| 3 | C1-C2-C3-O4 5°; C2-C3-O4-C5 -168°; C3-O4-C5-O6 6°; O4-C5-C7-C8 83°; C5-C7-C8-C9 -106° | 0.008 |
| 4 | C1-C2-C3-O4 133°; C2-C3-O4-C5 -169°; C3-O4-C5-O6 2°; O4-C5-C7-C8 -68°; C5-C7-C8-C9 105° | 0.013 |
| 5 | C1-C2-C3-O4 133°; C2-C3-O4-C5 -172°; C3-O4-C5-O6 5°; O4-C5-C7-C8 -172°; C5-C7-C8-C9 -74° | 0.015 |

## O=C(Nc1ccncc1)c1nccnc1C#Cc1cccc(S)c1

| conformer | shape | relative energy (eV) |
| --- | --- | --- |
| 1 | O1-C2-N3-C4 0°; C2-N3-C4-C5 0°; O1-C2-C10-N11 180°; C21-C22-S23-H35 -178°; hydrogen bond N3-H···N11 2.07 Å | 0.000 |
| 2 | O1-C2-N3-C4 0°; C2-N3-C4-C5 179°; O1-C2-C10-N11 179°; C21-C22-S23-H35 -178°; hydrogen bond N3-H···N11 2.07 Å | 0.010 |
| 3 | O1-C2-N3-C4 0°; C2-N3-C4-C5 2°; O1-C2-C10-N11 -180°; C21-C22-S23-H35 5°; hydrogen bond N3-H···N11 2.07 Å | 0.012 |
| 4 | O1-C2-N3-C4 0°; C2-N3-C4-C5 -178°; O1-C2-C10-N11 178°; C21-C22-S23-H35 -2°; hydrogen bond N3-H···N11 2.07 Å | 0.013 |
| 5 | O1-C2-N3-C4 1°; C2-N3-C4-C5 -3°; O1-C2-C10-N11 179°; C21-C22-S23-H35 -1°; hydrogen bond N3-H···N11 2.07 Å | 0.015 |

## CN(C)COC(=O)[C@@H](O)C(N)=O

| conformer | shape | relative energy (eV) |
| --- | --- | --- |
| 1 | C1-N2-C4-O5 -65°; N2-C4-O5-C6 -154°; C4-O5-C6-O7 -9°; O5-C6-C8-O9 167°; C6-C8-O9-H22 8°; hydrogen bond O9-H···O7 1.99 Å | 0.000 |
| 2 | C1-N2-C4-O5 64°; N2-C4-O5-C6 -162°; C4-O5-C6-O7 -8°; O5-C6-C8-O9 166°; C6-C8-O9-H22 9°; hydrogen bond O9-H···O7 2.00 Å | 0.002 |
| 3 | C1-N2-C4-O5 65°; N2-C4-O5-C6 180°; C4-O5-C6-O7 0°; O5-C6-C8-O9 -7°; C6-C8-O9-H22 125°; hydrogen bond O9-H···O12 1.94 Å; hydrogen bond N11-H···O7 2.12 Å | 0.004 |
| 4 | C1-N2-C4-O5 -69°; N2-C4-O5-C6 102°; C4-O5-C6-O7 -1°; O5-C6-C8-O9 171°; C6-C8-O9-H22 4°; hydrogen bond O9-H···O7 1.97 Å | 0.027 |

## Cc1ccc(CO[C@@H]2CC[C@@H](OCO)C[C@@H]2N(C)C)nn1

| conformer | shape | relative energy (eV) |
| --- | --- | --- |
| 1 | C4-C5-C6-O7 -44°; C5-C6-O7-C8 -75°; C6-O7-C8-C9 -88°; C10-C11-O12-C13 -91°; C11-O12-C13-O14 -73°; O7 on C8 equatorial; O12 on C11 equatorial; N17 on C16 axial | 0.000 |
| 2 | C4-C5-C6-O7 101°; C5-C6-O7-C8 -79°; C6-O7-C8-C9 -95°; C10-C11-O12-C13 -166°; C11-O12-C13-O14 -85°; O7 on C8 axial; O12 on C11 axial; N17 on C16 equatorial | 0.024 |
| 3 | C4-C5-C6-O7 1°; C5-C6-O7-C8 -175°; C6-O7-C8-C9 -79°; C10-C11-O12-C13 -174°; C11-O12-C13-O14 164°; O7 on C8 axial; O12 on C11 axial; N17 on C16 equatorial | 0.025 |
| 4 | C4-C5-C6-O7 -57°; C5-C6-O7-C8 -74°; C6-O7-C8-C9 -100°; C10-C11-O12-C13 -173°; C11-O12-C13-O14 158°; O7 on C8 axial; O12 on C11 axial; N17 on C16 equatorial | 0.040 |
| 5 | C4-C5-C6-O7 38°; C5-C6-O7-C8 71°; C6-O7-C8-C9 -161°; C10-C11-O12-C13 -84°; C11-O12-C13-O14 -75°; O7 on C8 equatorial; O12 on C11 equatorial; N17 on C16 axial | 0.084 |